## Bonds broken and formed (calculated, isolated molecules, 298.15 K, bond dissociation enthalpies in kcal/mol, from a machine-learned potential, ±0.5 kcal/mol)

Cc1nc(S(C)(=O)=O)co1 + hydrogen bromide (Br) → CS(=O)(=O)c1coc(Br)n1 + methane (C)
Broken: C-C in Cc1nc(S(C)(=O)=O)co1 115.4, Br-H in hydrogen bromide (Br) 87.2
Formed: C-Br in CS(=O)(=O)c1coc(Br)n1 82.0, C-H in methane (C) 104.7
ΔH = 202.6 - 186.7 = 15.9 kcal/mol

COc1[nH]c(CO)nc1F + water (O) → hydrogen peroxide (OO) + COc1[nH]c(C)nc1F
Broken: O-C in COc1[nH]c(CO)nc1F 79.2, O-H in water (O) 118.6
Formed: O-O in hydrogen peroxide (OO) 50.1, C-H in COc1[nH]c(C)nc1F 87.1
ΔH = 197.8 - 137.2 = 60.6 kcal/mol